Computed heats of reaction (isolated molecules, 298.15 K, ±0.7 kcal/mol):

reaction,reaction enthalpy (kcal/mol)
CC(=O)C1COC(C(=O)O)C1 + methanol (CO) → COC(C)(O)C1COC(C(=O)O)C1,-8.9
CC(=O)C1COC(C(=O)O)C1 + hydroxylamine (NO) → CC(=NO)C1COC(C(=O)O)C1 + water (O),-11.5
CC(=O)C1COC(C(=O)O)C1 + methanol (CO) → COC(=O)C1CC(C(C)=O)CO1 + water (O),-5.2
CC(=O)C1COC(C(=O)O)C1 + hydrogen cyanide (C#N) → CC(O)(C#N)C1COC(C(=O)O)C1,-11.3
CC(=O)C1COC(C(C)(C)C)C1 + chlorine (ClCl) → CC(=O)C1CC(C(C)(C)C)OC1Cl + hydrogen chloride (Cl),-34.6
CC(=O)C1COC(C(C)(C)C)C1 + methylamine (CN) → CN=C(C)C1COC(C(C)(C)C)C1 + water (O),-0.9
CC(=O)C1COC(C(C)(C)C)C1 + methane (C) → CC1COC(C(C)(C)C)C1 + acetaldehyde (CC=O),8.6
CC(=O)C1COC(C(C)(C)C)C1 + hydrogen ([H][H]) → CC(O)C1COC(C(C)(C)C)C1,-14.2
CC(=O)C1COC(C(C)=O)C1 + water (O) → CC(=O)C1COC(C(C)(O)O)C1,-7.2
CC(=O)C1COC(C(C)=O)C1 + hydrogen ([H][H]) → CC(=O)C1CC(C(C)O)CO1,-13.1
CC(=O)C1COC(C(C)=O)C1 + methane (C) → ethane (CC) + CC(=O)C1COC(C=O)C1,11.3
CC(=O)C1COC(C(C)=O)C1 + hydrogen ([H][H]) → CC(=O)C1COC(C(C)O)C1,-15.4
CC(=O)C1COC(C2CC2)C1 + methylamine (CN) → CN=C(C)C1COC(C2CC2)C1 + water (O),-0.6
CC(=O)C1COC(C2CC2)C1 + chlorine (ClCl) → CC(=O)C1COC(C2(Cl)CC2)C1 + hydrogen chloride (Cl),-30.1
CC(=O)C1COC(C2CC2)C1 + hydrogen ([H][H]) → CCCC1CC(C(C)=O)CO1,-36.0
CC(=O)C1COC(C2CC2)C1 + hydrogen ([H][H]) → CC(O)C1COC(C2CC2)C1,-14.2
CC(=O)C1COC(C=O)C1 + methylamine (CN) → CN=CC1CC(C(C)=O)CO1 + water (O),-5.4
CC(=O)C1COC(C=O)C1 + methane (C) → formaldehyde (C=O) + CC(=O)C1COC(C)C1,7.9
CC(=O)C1COC(C=O)C1 + methanol (CO) → COC(C)(O)C1COC(C=O)C1,-10.3
CC(=O)C1COC(C=O)C1 + water (O) → CC(=O)C1COC(C(O)O)C1,-9.7
CC(=O)C1COC(C=[N+]=[N-])C1 + methane (C) → diazomethane (C=[N+]=[N-]) + CC(=O)C1COC(C)C1,2.1
CC(=O)C1COC(C=[N+]=[N-])C1 + hydrogen ([H][H]) → CC(O)C1COC(C=[N+]=[N-])C1,-14.2
CC(=O)C1COC(C=[N+]=[N-])C1 + chlorine (ClCl) → CC(=O)C1COC(Cl)(C=[N+]=[N-])C1 + hydrogen chloride (Cl),-33.8
CC(=O)C1COC(C=[N+]=[N-])C1 + water (O) → CC(=O)C1COC(CO)C1 + nitrogen (N#N),-58.8